**Conformers (computed, isolated molecules, atoms numbered as in the SMILES, hydrogens last, ±0.4 kJ/mol)**

CC(=O)[C@H]1CN[C@@]2(NO)CCN[C@@H]12:

conformer: shape | ΔE (kJ/mol)
- 1: C1-C2-C4-C5 34°; N6-C7-N8-O9 -55°; C7-N8-O9-H22 -124°; hydrogen bond N6-H···O9 2.23 Å | 0.00
- 2: C1-C2-C4-C5 160°; N6-C7-N8-O9 -55°; C7-N8-O9-H22 -128°; hydrogen bond N6-H···O9 2.23 Å | 0.51
- 3: C1-C2-C4-C5 157°; N6-C7-N8-O9 172°; C7-N8-O9-H22 128° | 4.08

CC(=O)[C@H]1CN[C@]2(S)[C@H]3CC[C@@H]3CCN[C@H]2C1:

- 1: C1-C2-C4-C5 177°; N6-C7-S8-H25 58°; C2 on C4 equatorial; S8 on C7 axial; C9 on C7 equatorial; N15 on C16 equatorial | 0.00
- 2: C1-C2-C4-C5 -82°; N6-C7-S8-H25 158°; C2 on C4 equatorial; S8 on C7 axial; C9 on C7 equatorial; N15 on C16 equatorial | 0.60
- 3: C1-C2-C4-C5 -177°; N6-C7-S8-H25 -75°; C2 on C4 equatorial; S8 on C7 axial; C9 on C7 equatorial; N15 on C16 equatorial | 4.91
- 4: C1-C2-C4-C5 -177°; N6-C7-S8-H25 -125°; C2 on C4 equatorial; S8 on C7 axial; C9 on C7 equatorial; N15 on C16 equatorial | 5.18
- 5: C1-C2-C4-C5 -42°; N6-C7-S8-H25 156°; C2 on C4 equatorial; S8 on C7 axial; C9 on C7 equatorial; N15 on C16 equatorial | 9.20